Conformers (computed, isolated molecules, atoms numbered as in the SMILES, hydrogens last, from a machine-learned potential, ±0.4 kJ/mol)

FC(F)(F)O[C@@H]1CC[C@H]1SCCOc1cccc2ocnc12:

| conformer | shape | energy above the lowest (kJ/mol) |
| --- | --- | --- |
| 1 | F1-C2-O5-C6 -63°; C2-O5-C6-C7 -90°; C8-C9-S10-C11 -79°; C9-S10-C11-C12 -82°; S10-C11-C12-O13 -176° | 0.0 |
| 2 | F1-C2-O5-C6 -52°; C2-O5-C6-C7 -145°; C8-C9-S10-C11 -139°; C9-S10-C11-C12 -73°; S10-C11-C12-O13 70° | 2.0 |
| 3 | F1-C2-O5-C6 55°; C2-O5-C6-C7 -91°; C8-C9-S10-C11 178°; C9-S10-C11-C12 171°; S10-C11-C12-O13 65° | 7.6 |
| 4 | F1-C2-O5-C6 170°; C2-O5-C6-C7 179°; C8-C9-S10-C11 -94°; C9-S10-C11-C12 61°; S10-C11-C12-O13 176° | 8.4 |
| 5 | F1-C2-O5-C6 -65°; C2-O5-C6-C7 -88°; C8-C9-S10-C11 -77°; C9-S10-C11-C12 -82°; S10-C11-C12-O13 176° | 8.5 |

FC(F)(F)O[C@@H]1CC[C@@H]2[C@H]3CCC[C@@H]3N[C@H]2C1:

| conformer | shape | energy above the lowest (kJ/mol) |
| --- | --- | --- |
| 1 | F1-C2-O5-C6 -178°; C2-O5-C6-C7 -130°; O5 on C6 axial; C10 on C9 equatorial; N15 on C16 equatorial | 0.0 |
| 2 | F1-C2-O5-C6 -80°; C2-O5-C6-C7 -171°; O5 on C6 axial; C10 on C9 equatorial; N15 on C16 equatorial | 3.4 |
| 3 | F1-C2-O5-C6 -160°; C2-O5-C6-C7 -64°; O5 on C6 axial; C10 on C9 equatorial; N15 on C16 equatorial | 3.4 |
| 4 | F1-C2-O5-C6 -64°; C2-O5-C6-C7 -103° | 19.5 |
| 5 | F1-C2-O5-C6 -176°; C2-O5-C6-C7 -143° | 19.6 |

FC(F)(F)O[C@@H]1CC[C@H]2[C@@H]3CCC[C@@H]3N[C@H]2C1:

| conformer | shape | energy above the lowest (kJ/mol) |
| --- | --- | --- |
| 1 | F1-C2-O5-C6 178°; C2-O5-C6-C7 -100°; O5 on C6 axial; C10 on C9 axial; N15 on C16 equatorial | 0.0 |
| 2 | F1-C2-O5-C6 -76°; C2-O5-C6-C7 -170°; O5 on C6 axial; C10 on C9 axial; N15 on C16 equatorial | 1.9 |
| 3 | F1-C2-O5-C6 -63°; C2-O5-C6-C7 -101°; O5 on C6 equatorial; C10 on C9 equatorial; N15 on C16 axial | 2.2 |
| 4 | F1-C2-O5-C6 -42°; C2-O5-C6-C7 -67°; O5 on C6 equatorial; C10 on C9 equatorial; N15 on C16 axial | 5.3 |
| 5 | F1-C2-O5-C6 -79°; C2-O5-C6-C7 -172°; O5 on C6 equatorial; C10 on C9 equatorial; N15 on C16 axial | 5.9 |

FC(F)(F)O[C@@H]1CC[C@H]2[C@@H]3CCC[C@H]3N[C@@H]2C1:

| conformer | shape | energy above the lowest (kJ/mol) |
| --- | --- | --- |
| 1 | F1-C2-O5-C6 62°; C2-O5-C6-C7 -130°; O5 on C6 equatorial; C10 on C9 equatorial; N15 on C16 equatorial | 0.0 |
| 2 | F1-C2-O5-C6 -62°; C2-O5-C6-C7 -107°; O5 on C6 equatorial; C10 on C9 equatorial; N15 on C16 equatorial | 2.5 |
| 3 | F1-C2-O5-C6 164°; C2-O5-C6-C7 -171°; O5 on C6 equatorial; C10 on C9 equatorial; N15 on C16 equatorial | 3.3 |
| 4 | F1-C2-O5-C6 -79°; C2-O5-C6-C7 -172°; O5 on C6 equatorial; C10 on C9 equatorial; N15 on C16 equatorial | 6.2 |
| 5 | F1-C2-O5-C6 -162°; C2-O5-C6-C7 -67°; O5 on C6 equatorial; C10 on C9 equatorial; N15 on C16 equatorial | 6.4 |

FC(F)(F)O[C@@H]1CC[C@@H]2C[C@H]2C1:

| conformer | shape | energy above the lowest (kJ/mol) |
| --- | --- | --- |
| 1 | F1-C2-O5-C6 -56°; C2-O5-C6-C7 -144° | 0.0 |
| 2 | F1-C2-O5-C6 178°; C2-O5-C6-C7 -106° | 0.5 |
| 3 | F1-C2-O5-C6 41°; C2-O5-C6-C7 47° | 12.3 |
| 4 | F1-C2-O5-C6 84°; C2-O5-C6-C7 87° | 14.6 |

FC(F)(F)O[C@@H]1CC[C@H]2C[C@H]2C1:

| conformer | shape | energy above the lowest (kJ/mol) |
| --- | --- | --- |
| 1 | F1-C2-O5-C6 -177°; C2-O5-C6-C7 -138° | 0.0 |
| 2 | F1-C2-O5-C6 58°; C2-O5-C6-C7 -103° | 0.2 |
| 3 | F1-C2-O5-C6 -77°; C2-O5-C6-C7 -170° | 4.1 |
| 4 | F1-C2-O5-C6 -40°; C2-O5-C6-C7 -67° | 4.4 |
| 5 | F1-C2-O5-C6 176°; C2-O5-C6-C7 -94° | 11.7 |